Isomers (calculated, gas phase, 298.15 K)

**C8H14O2S (±0.9 kJ/mol)**

| isomer | relative enthalpy (kJ/mol) |
| --- | --- |
| CC(=O)O[C@H]1CCC[C@@H](S)C1 | 0.0 |
| CC(=O)O[C@H]1CCC[C@H](S)C1 | 1.5 |

**C14H13F3O (±1.2 kJ/mol)**

| isomer | relative enthalpy (kJ/mol) |
| --- | --- |
| CC(=O)/C=C(/c1ccc(C(F)(F)F)cc1)C1CC1 | 0.0 |
| CC(=O)/C=C(\c1ccc(C(F)(F)F)cc1)C1CC1 | 1.2 |

**C8H8ClN7O3S2 (±1.3 kJ/mol)**

| isomer | relative enthalpy (kJ/mol) |
| --- | --- |
| CS/C(=N/c1nnns1)[C@H](Cl)c1nnc(OC/C=N\O)o1 | 0.0 |
| CS/C(=N/c1nnns1)[C@H](Cl)c1nnc(OC/C=N/O)o1 | 0.3 |
| CS/C(=N\c1nnns1)[C@H](Cl)c1nnc(OC/C=N\O)o1 | 15.7 |
| CS/C(=N\c1nnns1)[C@H](Cl)c1nnc(OC/C=N/O)o1 | 17.8 |

**C9H10ClO2P (±2 kJ/mol)**

| isomer | relative enthalpy (kJ/mol) |
| --- | --- |
| COC(=O)C[P@H]c1ccc(Cl)cc1 | 0.0 |
| COC(=O)[P@H]Cc1ccc(Cl)cc1 | 12.6 |

**C8H12O4 (±0.9 kJ/mol)**

| isomer | relative enthalpy (kJ/mol) |
| --- | --- |
| COC(=O)[C@H]1CC[C@@H]1C(=O)OC | 0.0 |
| COC(=O)[C@@H]1CC[C@@H]1C(=O)OC | 3.5 |

**C12H16N4O2S (±1.2 kJ/mol)**

| isomer | relative enthalpy (kJ/mol) |
| --- | --- |
| O=C(O)[C@H]1NCC[C@H]2C[C@H](S)[C@]21/C=C\c1nc[nH]n1 | 0.0 |
| O=C(O)[C@H]1NCC[C@H]2C[C@@H](S)[C@]21/C=C\c1nc[nH]n1 | 8.5 |
| O=C(O)[C@H]1NCC[C@H]2C[C@H](S)[C@@]21/C=C/c1nc[nH]n1 | 32.9 |
| O=C(O)[C@H]1NCC[C@H]2C[C@@H](S)[C@@]21/C=C\c1nc[nH]n1 | 65.9 |

**C11H20NOP (±1 kJ/mol)**

| isomer | relative enthalpy (kJ/mol) |
| --- | --- |
| C=CC(=O)[C@H]1CCN(P(C)C)C[C@@H]1C | 0.0 |
| C=CC(=O)[C@H]1CCN(P(C)C)C[C@H]1C | 4.0 |

**C7H13O2P (±0.8 kJ/mol)**

| isomer | relative enthalpy (kJ/mol) |
| --- | --- |
| CP(C)[C@H]1CC[C@H](O)C1=O | 0.0 |
| CP(C)[C@H]1CC[C@@H](O)C1=O | 3.6 |